# Computed electron affinities of radicals (isolated molecules, 298.15 K, machine-learned potential, ±0.02 eV)

radical: anion, electron affinity (eV)
CC([CH]C(N)=O)CC#N: CC([CH-]C(N)=O)CC#N, 2.022
CC([CH]C#N)CC(N)=O: CC([CH-]C#N)CC(N)=O, 2.064
CC(CC#N)CC([NH])=O: CC(CC#N)CC([NH-])=O, 3.252